# Bond lengths and angles, calculated (isolated molecules, atoms numbered as in the SMILES, hydrogens last)

## C[P@]([C@@H]1SCS[C@@]1(C)B(O)O)[C@H](N)S(C)(=O)=O

bond,length (Å)
C1-P2,1.837
P2-C3,1.870
C3-S4,1.827
S4-C5,1.817
C5-S6,1.798
S6-C7,1.829
C7-C8,1.526
C7-B9,1.600
B9-O10,1.356
B9-O11,1.361
P2-C12,1.896
C12-N13,1.446
C12-S14,1.795
S14-C15,1.764
S14=O16,1.437
S14=O17,1.434
C7-C3,1.546

angle,value (degrees)
C1-P2-C3,98.7
C1-P2-C12,100.2
C3-P2-C12,95.6
P2-C3-S4,107.4
P2-C3-C7,114.6
S4-C3-C7,108.9
C3-S4-C5,97.7
S4-C5-S6,108.7
C5-S6-C7,95.1
S6-C7-C8,110.9
S6-C7-B9,104.8
S6-C7-C3,103.6
C8-C7-B9,112.9
C8-C7-C3,113.4

## C[P@](/C=C/[C@H]1C[C@@H](S(=O)(=O)C2CCCC2)SN1)CC(C)(C)CNN

bond,length (Å)
C1-P2,1.841
P2-C3,1.818
C3=C4,1.335
C4-C5,1.499
C5-C6,1.557
C6-C7,1.536
C7-S8,1.795
S8=O9,1.444
S8=O10,1.435
S8-C11,1.783
C11-C12,1.550
C12-C13,1.529
C13-C14,1.525
C14-C15,1.531
C7-S16,1.824
S16-N17,1.697
P2-C18,1.855
C18-C19,1.538
C19-C20,1.528
C19-C21,1.527
C19-C22,1.533
C22-N23,1.460
N23-N24,1.436
N17-C5,1.461
C15-C11,1.543

angle,value (degrees)
C1-P2-C3,98.7
C1-P2-C18,96.9
C3-P2-C18,99.7
P2-C3-C4,121.7
C3-C4-C5,125.3
C4-C5-C6,110.4
C4-C5-N17,112.3
C6-C5-N17,108.1
C5-C6-C7,108.4
C6-C7-S8,112.1
C6-C7-S16,105.6
S8-C7-S16,107.6
C7-S8-O9,107.2
C7-S8-O10,108.5

## C[P@](/C=C/[C@@H]1C[C@H](S(=O)(=O)C2CCCC2)SN1)CC(C)(C)CNN

bond,length (Å)
C1-P2,1.834
P2-C3,1.810
C3=C4,1.336
C4-C5,1.496
C5-C6,1.560
C6-C7,1.537
C7-S8,1.799
S8=O9,1.439
S8=O10,1.443
S8-C11,1.778
C11-C12,1.544
C12-C13,1.529
C13-C14,1.525
C14-C15,1.531
C7-S16,1.811
S16-N17,1.700
P2-C18,1.857
C18-C19,1.537
C19-C20,1.527
C19-C21,1.528
C19-C22,1.532
C22-N23,1.461
N23-N24,1.432
N17-C5,1.476
C15-C11,1.549

angle,value (degrees)
C1-P2-C3,100.7
C1-P2-C18,101.9
C3-P2-C18,98.0
P2-C3-C4,127.1
C3-C4-C5,123.9
C4-C5-C6,111.9
C4-C5-N17,109.8
C6-C5-N17,109.2
C5-C6-C7,108.8
C6-C7-S8,107.9
C6-C7-S16,104.6
S8-C7-S16,111.9
C7-S8-O9,107.8
C7-S8-O10,106.9

## C[P@](/C=C/[C@@H]1C[C@@H](S(=O)(=O)C2CCCC2)SN1)CC(C)(C)CNN

bond,length (Å)
C1-P2,1.834
P2-C3,1.811
C3=C4,1.338
C4-C5,1.497
C5-C6,1.539
C6-C7,1.533
C7-S8,1.803
S8=O9,1.439
S8=O10,1.437
S8-C11,1.776
C11-C12,1.547
C12-C13,1.530
C13-C14,1.525
C14-C15,1.530
C7-S16,1.830
S16-N17,1.713
P2-C18,1.855
C18-C19,1.535
C19-C20,1.526
C19-C21,1.527
C19-C22,1.536
C22-N23,1.459
N23-N24,1.425
N17-C5,1.465
C15-C11,1.545

angle,value (degrees)
C1-P2-C3,101.0
C1-P2-C18,98.6
C3-P2-C18,100.7
P2-C3-C4,126.4
C3-C4-C5,124.8
C4-C5-C6,112.2
C4-C5-N17,112.6
C6-C5-N17,106.3
C5-C6-C7,106.7
C6-C7-S8,108.5
C6-C7-S16,104.8
S8-C7-S16,112.7
C7-S8-O9,106.0
C7-S8-O10,108.3

## C[P@](/C=C\[C@H]1C[C@H](S(=O)(=O)C2CCCC2)SN1)CC(C)(C)CNN

bond,length (Å)
C1-P2,1.839
P2-C3,1.824
C3=C4,1.339
C4-C5,1.507
C5-C6,1.546
C6-C7,1.540
C7-S8,1.793
S8=O9,1.442
S8=O10,1.439
S8-C11,1.777
C11-C12,1.541
C12-C13,1.528
C13-C14,1.526
C14-C15,1.535
C7-S16,1.813
S16-N17,1.702
P2-C18,1.857
C18-C19,1.538
C19-C20,1.528
C19-C21,1.530
C19-C22,1.529
C22-N23,1.455
N23-N24,1.431
N17-C5,1.480
C15-C11,1.548

angle,value (degrees)
C1-P2-C3,97.1
C1-P2-C18,101.3
C3-P2-C18,96.6
P2-C3-C4,130.3
C3-C4-C5,131.1
C4-C5-C6,117.5
C4-C5-N17,108.3
C6-C5-N17,108.2
C5-C6-C7,108.5
C6-C7-S8,108.4
C6-C7-S16,105.5
S8-C7-S16,111.0
C7-S8-O9,107.3
C7-S8-O10,107.9